# Bonds broken and formed, calculated (gas phase, 298.15 K, bond dissociation enthalpies in kJ/mol, from a machine-learned potential, ±2 kJ/mol)

O=C(O)c1ccc(Cl)cc1F + chloromethane (CCl) → methane (C) + O=C(O)c1c(F)cc(Cl)cc1Cl: ΔH 2.5 kJ/mol
  broken: H-C in O=C(O)c1ccc(Cl)cc1F 480.2, C-Cl in chloromethane (CCl) 349.7
  formed: H-C in methane (C) 438.0, C-Cl in O=C(O)c1c(F)cc(Cl)cc1Cl 389.4